Bonds broken and formed (calculated, isolated molecules, 298.15 K, bond dissociation enthalpies in kcal/mol, machine-learned potential, ±0.6 kcal/mol)

O=C(O)c1csc(-c2ccccc2)n1 + CCl (chloromethane) → Cc1csc(-c2ccccc2)n1 + O=C(O)Cl: ΔH 0.5 kcal/mol
  broken: C-C in O=C(O)c1csc(-c2ccccc2)n1 107.9, C-Cl in CCl (chloromethane) 83.6
  formed: C-C in Cc1csc(-c2ccccc2)n1 106.9, C-Cl in O=C(O)Cl 84.1

CN(C)c1conn1 + C (methane) → CC (ethane) + CNc1conn1: ΔH -1.9 kcal/mol
  broken: C-N in CN(C)c1conn1 69.7, C-H in C (methane) 104.7
  formed: C-C in CC (ethane) 90.0, N-H in CNc1conn1 86.3